**Calculated conformers (isolated molecules, atoms numbered as in the SMILES, hydrogens last, from a machine-learned potential, ±0.4 kJ/mol)**

O[C@@H](C1CNCNC1)[C@]12CC[C@@H]1C[C@@H](Br)C2:

conformer: shape | ΔE (kJ/mol)
1: H17-O1-C2-C3 66°; O1-C2-C3-C4 -53°; O1-C2-C9-C10 179°; C2 on C3 equatorial | 0.00
2: H17-O1-C2-C3 52°; O1-C2-C3-C4 -68°; O1-C2-C9-C10 148°; C2 on C3 equatorial | 2.90
3: H17-O1-C2-C3 -48°; O1-C2-C3-C4 72°; O1-C2-C9-C10 174°; C2 on C3 equatorial | 3.70
4: H17-O1-C2-C3 173°; O1-C2-C3-C4 -78°; O1-C2-C9-C10 -68°; C2 on C3 equatorial | 11.33
5: H17-O1-C2-C3 176°; O1-C2-C3-C4 43°; O1-C2-C9-C10 -69°; C2 on C3 equatorial | 12.04

O[C@@H]([C@@H]1CNc2ccncc21)N1CC[C@@H]2COS[C@H]2C1:

1: H21-O1-C2-C3 167°; O1-C2-C3-C4 -59°; O1-C2-N12-C13 -59°; C2 on N12 equatorial; C16 on C15 equatorial; S18 on C19 equatorial | 0.00
2: H21-O1-C2-C3 179°; O1-C2-C3-C4 43°; O1-C2-N12-C13 160°; C2 on N12 equatorial; C16 on C15 equatorial; S18 on C19 equatorial | 8.58
3: H21-O1-C2-C3 63°; O1-C2-C3-C4 45°; O1-C2-N12-C13 -64°; C2 on N12 equatorial; C16 on C15 equatorial; S18 on C19 equatorial | 9.76
4: H21-O1-C2-C3 -48°; O1-C2-C3-C4 -53°; O1-C2-N12-C13 75°; C2 on N12 axial; C16 on C15 equatorial; S18 on C19 equatorial | 13.59

O[C@@H]([C@@H]1CNc2ccncc21)N1CC[C@H]2COS[C@H]2C1:

1: H21-O1-C2-C3 165°; O1-C2-C3-C4 -66°; O1-C2-N12-C13 -54°; C2 on N12 equatorial; C16 on C15 axial; S18 on C19 equatorial | 0.00
2: H21-O1-C2-C3 -174°; O1-C2-C3-C4 -57°; O1-C2-N12-C13 -58° | 4.51
3: H21-O1-C2-C3 60°; O1-C2-C3-C4 175°; O1-C2-N12-C13 72°; C2 on N12 equatorial; C16 on C15 equatorial; S18 on C19 axial | 8.22
4: H21-O1-C2-C3 -170°; O1-C2-C3-C4 -64°; O1-C2-N12-C13 147° | 8.62
5: H21-O1-C2-C3 169°; O1-C2-C3-C4 -56°; O1-C2-N12-C13 -58° | 11.27

O[C@@H]([C@@H]1CC[C@@]23CCC[C@@H]2CN[C@@H]3C1)[C@H]1CNc2n[nH]nc2C1:

1: H24-O1-C2-C3 -73°; O1-C2-C3-C4 -57°; O1-C2-C15-C16 -72°; C2 on C3 equatorial; C7 on C6 axial; C10 on C6 equatorial; N12 on C13 equatorial | 0.00
2: H24-O1-C2-C3 65°; O1-C2-C3-C4 -62°; O1-C2-C15-C16 -61°; C2 on C3 equatorial; C7 on C6 axial; C10 on C6 equatorial; N12 on C13 equatorial | 1.43
3: H24-O1-C2-C3 142°; O1-C2-C3-C4 61°; O1-C2-C15-C16 61°; C2 on C3 equatorial; C7 on C6 axial; C10 on C6 equatorial; N12 on C13 equatorial | 4.44
4: H24-O1-C2-C3 167°; O1-C2-C3-C4 -63°; O1-C2-C15-C16 -60°; C2 on C3 equatorial; C7 on C6 axial; C10 on C6 equatorial; N12 on C13 equatorial | 5.61
5: H24-O1-C2-C3 -62°; O1-C2-C3-C4 68°; O1-C2-C15-C16 62°; C2 on C3 equatorial; C7 on C6 axial; C10 on C6 equatorial; N12 on C13 equatorial | 7.42

O[C@@H]([C@@H]1CNc2n[nH]nc2C1)[C@@H]1CC[C@@]23CCC[C@H]2CN[C@@H]3C1:

1: H24-O1-C2-C3 -68°; O1-C2-C3-C4 -57°; O1-C2-C12-C13 62°; C2 on C12 equatorial; C16 on C15 axial; C19 on C15 equatorial; N21 on C22 equatorial | 0.00
2: H24-O1-C2-C3 171°; O1-C2-C3-C4 60°; O1-C2-C12-C13 -176°; C2 on C12 equatorial; C16 on C15 axial; C19 on C15 equatorial; N21 on C22 equatorial | 2.62
3: H24-O1-C2-C3 175°; O1-C2-C3-C4 -60°; O1-C2-C12-C13 68°; C2 on C12 equatorial; C16 on C15 axial; C19 on C15 equatorial; N21 on C22 equatorial | 3.43
4: H24-O1-C2-C3 -70°; O1-C2-C3-C4 -60°; O1-C2-C12-C13 61°; C2 on C12 equatorial; C16 on C15 axial; C19 on C15 equatorial; N21 on C22 equatorial | 4.84
5: H24-O1-C2-C3 70°; O1-C2-C3-C4 59°; O1-C2-C12-C13 -174°; C2 on C12 equatorial; C16 on C15 axial; C19 on C15 equatorial; N21 on C22 equatorial | 5.49

O[C@@H](C1COCOC1)[C@@H]1NCC[C@@H]2CCN[C@@H]21:

1: H18-O1-C2-C3 -174°; O1-C2-C3-C4 -60°; O1-C2-C9-N10 -164°; hydrogen bond O1-H···N16 1.87 Å | 0.00
2: H18-O1-C2-C3 -68°; O1-C2-C3-C4 -55°; O1-C2-C9-N10 175° | 2.66
3: H18-O1-C2-C3 -175°; O1-C2-C3-C4 -154°; O1-C2-C9-N10 -162°; hydrogen bond O1-H···N16 1.87 Å | 3.69
4: H18-O1-C2-C3 178°; O1-C2-C3-C4 -59°; O1-C2-C9-N10 -167°; hydrogen bond O1-H···N16 1.93 Å | 4.50
5: H18-O1-C2-C3 -54°; O1-C2-C3-C4 -146°; O1-C2-C9-N10 172° | 7.09